Calculated bond strengths (isolated molecules, 298.15 K, ±0.02 eV)

CCC(C)OC(F)(F)F:

| bond | radicals formed | bond dissociation enthalpy (eV) |
| --- | --- | --- |
| C-C | methyl radical, [CH3] + [CH2]C(C)OC(F)(F)F | 3.974 |
| C-C | ethyl radical, [CH2]C + C[CH]OC(F)(F)F | 3.885 |
| C-C | CC[CH]OC(F)(F)F + methyl radical, [CH3] | 3.945 |
| C-O | C[CH]CC + [O]C(F)(F)F | 4.375 |
| C-O | CCC(C)[O] + F[C](F)F | 4.621 |
| C-F | CCC(C)O[C](F)F + fluorine atom, [F] | 5.551 |
| C-H | [CH2]CC(C)OC(F)(F)F + hydrogen atom, [H] | 4.419 |
| C-H | C[CH]C(C)OC(F)(F)F + hydrogen atom, [H] | 4.330 |
| C-H | CC[C](C)OC(F)(F)F + hydrogen atom, [H] | 4.307 |
| C-H | [CH2]C(CC)OC(F)(F)F + hydrogen atom, [H] | 4.482 |

O=[N+]([O-])c1cccc(NCc2ccccc2)c1:

| bond | radicals formed | bond dissociation enthalpy (eV) |
| --- | --- | --- |
| C-N | O=[N+]([O-])c1c[c]ccc1 + [NH]Cc1ccccc1 | 4.463 |
| C-N | [NH]c1cccc([N+](=O)[O-])c1 + benzyl radical, [CH2]c1ccccc1 | 2.755 |
| C-C | [CH2]Nc1cccc([N+](=O)[O-])c1 + phenyl radical, [c]1ccccc1 | 4.095 |
| C-H | O=[N+]([O-])c1[c]ccc(NCc2ccccc2)c1 + hydrogen atom, [H] | 5.050 |
| C-H | O=[N+]([O-])c1c[c]cc(NCc2ccccc2)c1 + hydrogen atom, [H] | 4.907 |
| C-H | O=[N+]([O-])c1cc[c]c(NCc2ccccc2)c1 + hydrogen atom, [H] | 4.924 |
| N-H | O=[N+]([O-])c1cccc([N]Cc2ccccc2)c1 + hydrogen atom, [H] | 3.952 |
| C-H | O=[N+]([O-])c1cccc(N[CH]c2ccccc2)c1 + hydrogen atom, [H] | 3.513 |
| C-H | O=[N+]([O-])c1cccc(NCc2[c]cccc2)c1 + hydrogen atom, [H] | 4.886 |
| C-H | O=[N+]([O-])c1cccc(NCc2c[c]ccc2)c1 + hydrogen atom, [H] | 4.880 |
| C-H | O=[N+]([O-])c1cccc(NCc2cc[c]cc2)c1 + hydrogen atom, [H] | 4.902 |
| C-H | O=[N+]([O-])c1[c]c(NCc2ccccc2)ccc1 + hydrogen atom, [H] | 4.987 |
| C-N | O=[N+][O-] + [c]1cccc(NCc2ccccc2)c1 | 3.222 |

C=C(C)C=CC(C)=O:

| bond | radicals formed | bond dissociation enthalpy (eV) |
| --- | --- | --- |
| C-C | C=[C]C=CC(C)=O + methyl radical, [CH3] | 3.907 |
| C-C | C=[C]C + [CH]=CC(C)=O | 4.954 |
| C-C | [CH]=CC(=C)C + acetyl radical, C[C]=O | 4.206 |
| C-C | C=C(C)C=C[C]=O + methyl radical, [CH3] | 3.650 |
| C-H | [CH]=C(C)C=CC(C)=O + hydrogen atom, [H] | 4.887 |
| C-H | [CH2]C(=C)C=CC(C)=O + hydrogen atom, [H] | 3.952 |
| C-H | C=C(C)[C]=CC(C)=O + hydrogen atom, [H] | 4.454 |
| C-H | C=C(C)C=[C]C(C)=O + hydrogen atom, [H] | 4.781 |
| C-H | [CH2]C(=O)C=CC(=C)C + hydrogen atom, [H] | 4.203 |

O=C1CCC(CO)CC1F:

| bond | radicals formed | bond dissociation enthalpy (eV) |
| --- | --- | --- |
| C-C | O=C1CC[CH]CC1F + [CH2]O | 3.749 |
| C-O | [CH2]C1CCC(=O)C(F)C1 + hydroxyl radical, [OH] | 4.100 |
| C-F | O=C1[CH]CC(CO)CC1 + fluorine atom, [F] | 4.474 |
| C-H | O=C1[CH]CC(CO)CC1F + hydrogen atom, [H] | 3.979 |
| C-H | O=C1C[CH]C(CO)CC1F + hydrogen atom, [H] | 4.305 |
| C-H | O=C1CC[C](CO)CC1F + hydrogen atom, [H] | 4.216 |
| C-H | O=C1CCC([CH]O)CC1F + hydrogen atom, [H] | 4.136 |
| O-H | [O]CC1CCC(=O)C(F)C1 + hydrogen atom, [H] | 4.551 |
| C-H | O=C1CCC(CO)[CH]C1F + hydrogen atom, [H] | 4.330 |
| C-H | O=C1CCC(CO)C[C]1F + hydrogen atom, [H] | 3.828 |

C=C(C)C(=C)C:

| bond | radicals formed | bond dissociation enthalpy (eV) |
| --- | --- | --- |
| C-C | C=[C]C(=C)C + methyl radical, [CH3] | 4.039 |
| C-C | C=[C]C + C=[C]C | 4.762 |
| C-H | [CH]=C(C)C(=C)C + hydrogen atom, [H] | 4.843 |
| C-H | [CH2]C(=C)C(=C)C + hydrogen atom, [H] | 3.940 |

Cc1nsc(C(=O)Nc2cc(S(N)(=O)=O)ccc2O)n1:

| bond | radicals formed | bond dissociation enthalpy (eV) |
| --- | --- | --- |
| C-C | methyl radical, [CH3] + NS(=O)(=O)c1ccc(O)c(NC(=O)c2n[c]ns2)c1 | 4.733 |
| C-C | Cc1n[c]sn1 + NS(=O)(=O)c1ccc(O)c(N[C]=O)c1 | 4.588 |
| C-N | Cc1nsc([C]=O)n1 + [NH]c1cc(S(N)(=O)=O)ccc1O | 3.739 |
| C-N | Cc1nsc(C([NH])=O)n1 + NS(=O)(=O)c1c[c]c(O)cc1 | 5.165 |
| C-S | Cc1nsc(C(=O)Nc2c[c]ccc2O)n1 + N[S](=O)=O | 3.749 |
| N-S | Cc1nsc(C(=O)Nc2cc([S](=O)=O)ccc2O)n1 + amino radical, [NH2] | 3.314 |
| C-O | Cc1nsc(C(=O)Nc2[c]ccc(S(N)(=O)=O)c2)n1 + hydroxyl radical, [OH] | 5.028 |
| C-H | [CH2]c1nsc(C(=O)Nc2cc(S(N)(=O)=O)ccc2O)n1 + hydrogen atom, [H] | 4.041 |
| N-H | Cc1nsc(C(=O)[N]c2cc(S(N)(=O)=O)ccc2O)n1 + hydrogen atom, [H] | 4.335 |
| C-H | Cc1nsc(C(=O)Nc2[c]c(S(N)(=O)=O)ccc2O)n1 + hydrogen atom, [H] | 4.990 |
| N-H | Cc1nsc(C(=O)Nc2cc(S([NH])(=O)=O)ccc2O)n1 + hydrogen atom, [H] | 4.588 |
| C-H | Cc1nsc(C(=O)Nc2cc(S(N)(=O)=O)[c]cc2O)n1 + hydrogen atom, [H] | 4.981 |
| C-H | Cc1nsc(C(=O)Nc2cc(S(N)(=O)=O)c[c]c2O)n1 + hydrogen atom, [H] | 5.006 |
| O-H | Cc1nsc(C(=O)Nc2cc(S(N)(=O)=O)ccc2[O])n1 + hydrogen atom, [H] | 3.707 |

CC#CC1COC1=O:

| bond | radicals formed | bond dissociation enthalpy (eV) |
| --- | --- | --- |
| C-C | methyl radical, [CH3] + [C]#CC1COC1=O | 5.513 |
| C-C | [C]#CC + O=C1[CH]CO1 | 5.305 |
| C-H | [CH2]C#CC1COC1=O + hydrogen atom, [H] | 3.964 |
| C-H | CC#C[C]1COC1=O + hydrogen atom, [H] | 3.753 |
| C-H | CC#CC1[CH]OC1=O + hydrogen atom, [H] | 4.434 |